Deprotonation enthalpies (calculated, isolated molecules, 298.15 K, ±0.5 kcal/mol)

**CP(C)C(Cl)CN**

ion formed: atom, deprotonation enthalpy (kcal/mol)
CP(C)C(Cl)C[NH-]: N, 383.3

**COc1ccc(S(C)(=O)=O)nc1**

[CH2-]S(=O)(=O)c1ccc(OC)cn1: C, 365.7

**NC(=O)N1CCC(Cc2ccccc2)CC1**

[NH-]C(=O)N1CCC(Cc2ccccc2)CC1: N, 359.1

**CCOC(=O)C(O)C(N)=O**

CCOC(=O)[C-](O)C(N)=O: C, 345.6
CCOC(=O)C(O)C([NH-])=O: N, 347.6
CCOC(=O)C([O-])C(N)=O: O, 354.7

**CC(C)N(C(=O)Nc1ccccc1)c1ccc2ccncc2c1**

CC(C)N(C(=O)[N-]c1ccccc1)c1ccc2ccncc2c1: N, 341.2